# Geometry (computed, gas phase, Å, at the energy minimum)

## Nc1cnc2ncncc2c1C(=O)[C@H]1CC[C@H]2CNS[C@H]2NC1, C15H18N6OS

Rotational constants (GHz): 0.506, 0.132, 0.117

41
Nc1cnc2ncncc2c1C(=O)[C@H]1CC[C@H]2CNS[C@H]2NC1
H -0.573 -4.511 1.391
H 0.339 -3.023 1.672
H 3.452 4.311 -0.509
H -1.515 -4.307 3.505
N -1.029 2.063 -3.657
C 2.575 2.332 -0.506
C 0.892 3.511 -2.356
H -0.466 0.424 -2.582
H -0.867 0.475 -0.481
H -2.670 -3.357 1.429
C 2.664 3.698 -0.939
C -0.389 -1.629 -0.565
C -0.137 -0.212 -0.056
C -0.608 -3.527 1.859
H 0.060 0.924 1.762
C -2.047 -1.553 2.351
H -0.387 -1.610 -1.658
N 1.879 4.276 -1.797
H 3.599 0.901 0.503
H 4.280 2.478 0.589
H -2.534 -1.589 -0.338
C -1.799 -2.702 1.348
N 0.136 4.115 -3.297
N -1.645 -0.250 1.887
C -0.263 -0.078 1.472
C -0.300 1.483 -2.730
O 2.217 -0.459 -0.027
S -1.168 -2.118 3.891
H 0.412 -0.782 1.966
C 0.684 2.169 -1.979
C 1.514 1.573 -0.980
H -1.919 0.456 2.553
H 0.457 -2.253 -0.277
N 3.484 1.896 0.410
H -1.859 -3.157 -0.729
C 1.275 0.230 -0.393
N -0.745 -3.678 3.306
C -1.706 -2.265 -0.117
H -1.400 3.855 -4.621
H -3.110 -1.484 2.575
C -0.782 3.376 -3.874

## Nc1cnc2ncncc2c1C(=O)[C@H]1CC[C@H]2CNS[C@@H]2NC1, C15H18N6OS

Rotational constants (GHz): 0.440, 0.140, 0.119

41
Nc1cnc2ncncc2c1C(=O)[C@H]1CC[C@H]2CNS[C@@H]2NC1
H 0.074 0.328 -5.425
C -2.434 -0.577 0.656
N -0.382 -0.358 -3.528
N 3.697 -0.339 -3.114
N 1.809 0.047 -4.378
H -3.199 -1.138 1.198
H 5.309 -0.776 -1.957
S -2.869 2.547 3.103
C 1.374 -1.140 0.444
C 1.516 -0.636 -2.081
H 3.744 -1.950 1.024
N 4.226 -1.500 0.265
H -0.973 -2.112 0.299
H -0.146 2.226 2.923
H -3.386 3.422 1.094
C 0.467 0.548 1.966
C 3.502 -1.116 -0.813
N -3.859 2.779 1.720
C 0.144 -0.297 0.718
H -2.681 -0.666 -0.405
C 0.501 0.028 -4.477
C 2.117 -0.987 -0.829
H 5.217 -1.614 0.168
H 0.495 -0.135 2.824
H -1.021 -1.592 1.954
C -1.835 1.230 2.377
H -1.961 1.486 0.299
C 4.223 -0.737 -1.998
H -0.023 0.389 -0.111
C 2.329 -0.307 -3.184
C -2.512 0.897 1.037
H -4.578 0.830 1.699
H 1.464 0.978 1.856
H -0.570 -1.041 -1.617
C -3.932 1.462 1.086
O 1.808 -1.862 1.333
H -1.883 0.376 3.067
H -4.370 1.556 0.093
C -1.071 -1.224 0.928
C 0.131 -0.687 -2.362
N -0.459 1.659 2.146

## Nc1cnc2ncncc2c1C(=O)[C@H]1CC[C@@H]2CNS[C@H]2NC1, C15H18N6OS

Rotational constants (GHz): 0.534, 0.148, 0.135

41
Nc1cnc2ncncc2c1C(=O)[C@H]1CC[C@@H]2CNS[C@H]2NC1
C 0.368 0.926 0.942
H 0.251 2.015 0.986
H 1.632 -1.162 3.433
C -1.629 3.243 -0.432
H 0.804 -3.909 2.448
C 1.614 -3.363 1.963
C 0.793 0.474 2.343
N -2.065 1.410 -3.576
H 0.285 -2.100 0.895
H 1.068 -1.078 -1.048
C 2.273 -1.466 0.544
C 0.868 -1.030 2.661
N -2.133 3.663 -3.084
C -2.047 4.613 -2.185
H 0.124 0.935 3.072
H -1.489 3.115 0.635
C -1.943 2.397 -2.645
C 1.462 0.728 -0.143
H -1.775 -1.824 -0.608
H -0.077 -1.351 3.098
C -1.637 2.122 -1.295
S 3.065 -2.997 -0.091
H 1.774 0.923 2.511
N 2.068 -4.099 0.783
O -1.597 -0.439 1.126
C -1.929 0.181 -3.161
C 1.185 -1.971 1.505
H -1.844 -2.181 -2.244
H 1.262 -4.315 0.206
H 2.364 1.211 0.241
C -1.642 -0.215 -1.820
H 1.171 1.269 -1.043
H 2.452 -3.289 2.660
C -1.439 0.777 -0.883
N 1.815 -0.620 -0.537
H 3.038 -0.907 1.089
C -0.964 0.378 0.485
H -2.039 -0.598 -3.910
H -2.184 5.629 -2.530
N -1.480 -1.564 -1.537
N -1.823 4.470 -0.854